Conformers, computed (isolated molecules, atoms numbered as in the SMILES, hydrogens last, ±0.4 kJ/mol)

CC(C)(C)C[C@H](F)[N+](=O)[O-]

conformer,shape,ΔE (kJ/mol)
1,C1-C2-C5-C6 -61°; C2-C5-C6-F7 -75°; C5-C6-N8-O9 -79°,0.00
2,C1-C2-C5-C6 167°; C2-C5-C6-F7 -178°; C5-C6-N8-O9 -113°,2.62

N#Cc1ccc(C(=O)C(=O)B(O)O)cc1

conformer,shape,ΔE (kJ/mol)
1,C5-C6-C7-O8 -163°; C6-C7-C9-O10 20°; C7-C9-B11-O12 -4°; C9-B11-O12-H18 -4°; C9-B11-O13-H19 2°; hydrogen bond O12-H···O8 2.00 Å,0.00
2,C5-C6-C7-O8 -10°; C6-C7-C9-O10 -29°; C7-C9-B11-O12 -162°; C9-B11-O12-H18 -179°; C9-B11-O13-H19 -1°; hydrogen bond O13-H···O8 1.95 Å,3.88
3,C5-C6-C7-O8 179°; C6-C7-C9-O10 -53°; C7-C9-B11-O12 164°; C9-B11-O12-H18 0°; C9-B11-O13-H19 -177°,5.61

CC(=O)O[C@H]1C[C@H](O)C(=O)O1

conformer,shape,ΔE (kJ/mol)
1,C1-C2-O4-C5 175°; C2-O4-C5-C6 162°; C6-C7-O8-H19 -149°,0.00
2,C1-C2-O4-C5 178°; C2-O4-C5-C6 86°; C6-C7-O8-H19 -151°,3.83
3,C1-C2-O4-C5 -178°; C2-O4-C5-C6 -58°; C6-C7-O8-H19 -166°,5.05
4,C1-C2-O4-C5 177°; C2-O4-C5-C6 162°; C6-C7-O8-H19 -170°,9.86

CC(C)[C@H]1CCc2cccc(C(N)=O)c2[C@H]1/C=N/O

conformer,shape,ΔE (kJ/mol)
1,C1-C2-C4-C5 -176°; C10-C11-C12-N13 46°; C11-C12-N13-H35 172°; C15-C16-C17-N18 16°; C17-N18-O19-H39 -179°,0.00
2,C1-C2-C4-C5 -178°; C10-C11-C12-N13 54°; C11-C12-N13-H35 172°; C15-C16-C17-N18 -114°; C17-N18-O19-H39 177°,6.26
3,C1-C2-C4-C5 85°; C10-C11-C12-N13 -34°; C11-C12-N13-H35 -19°; C15-C16-C17-N18 36°; C17-N18-O19-H39 176°,10.29
4,C1-C2-C4-C5 -37°; C10-C11-C12-N13 118°; C11-C12-N13-H35 -10°; C15-C16-C17-N18 23°; C17-N18-O19-H39 -177°,12.08
5,C1-C2-C4-C5 -176°; C10-C11-C12-N13 114°; C11-C12-N13-H35 -9°; C15-C16-C17-N18 28°; C17-N18-O19-H39 -178°,14.09

CC(C)[C@H]1CCc2cccc(C(N)=O)c2[C@@H]1/C=N/O

conformer,shape,ΔE (kJ/mol)
1,C1-C2-C4-C5 52°; C10-C11-C12-N13 -47°; C11-C12-N13-H35 -172°; C15-C16-C17-N18 -4°; C17-N18-O19-H39 178°,0.00
2,C1-C2-C4-C5 175°; C10-C11-C12-N13 -53°; C11-C12-N13-H35 -173°; C15-C16-C17-N18 123°; C17-N18-O19-H39 -178°,4.57
3,C1-C2-C4-C5 -51°; C10-C11-C12-N13 -44°; C11-C12-N13-H35 -22°; C15-C16-C17-N18 -44°; C17-N18-O19-H39 178°,6.28
4,C1-C2-C4-C5 160°; C10-C11-C12-N13 -141°; C11-C12-N13-H35 175°; C15-C16-C17-N18 104°; C17-N18-O19-H39 -179°; hydrogen bond N13-H···N18 2.09 Å,6.56
5,C1-C2-C4-C5 173°; C10-C11-C12-N13 33°; C11-C12-N13-H35 174°; C15-C16-C17-N18 -27°; C17-N18-O19-H39 -176°,7.89

CC(C)[C@H]1CCc2cccc(C(N)=O)c2[C@@H]1/C=N\O

conformer,shape,ΔE (kJ/mol)
1,C1-C2-C4-C5 52°; C10-C11-C12-N13 -50°; C11-C12-N13-H35 -18°; C15-C16-C17-N18 156°; C17-N18-O19-H39 -177°,0.00
2,C1-C2-C4-C5 59°; C10-C11-C12-N13 -43°; C11-C12-N13-H35 -174°; C15-C16-C17-N18 -62°; C17-N18-O19-H39 179°,5.75
3,C1-C2-C4-C5 -58°; C10-C11-C12-N13 -43°; C11-C12-N13-H35 -20°; C15-C16-C17-N18 -61°; C17-N18-O19-H39 179°,6.02
4,C1-C2-C4-C5 57°; C10-C11-C12-N13 -135°; C11-C12-N13-H35 176°; C15-C16-C17-N18 154°; C17-N18-O19-H39 -179°,6.89
5,C1-C2-C4-C5 150°; C10-C11-C12-N13 -50°; C11-C12-N13-H35 -174°; C15-C16-C17-N18 154°; C17-N18-O19-H39 -177°,8.60